Enthalpies of homolysis, computed (gas phase, 298.15 K, some bonds left out, from a machine-learned potential, ±0.6 kcal/mol)

CSC(NCC(=O)N(C[N+](=O)[O-])c1nc(Cl)no1)NC(F)F

| bond | radicals formed | enthalpy of homolysis (kcal/mol) |
| --- | --- | --- |
| C-F | CSC(N[CH]F)NCC(=O)N(C[N+](=O)[O-])c1nc(Cl)no1 + fluorine atom, [F] | 120.1 |
| C-N | CSC(NCC(=O)[N]C[N+](=O)[O-])NC(F)F + Clc1n[c]on1 | 114.3 |
| C-H | CSC(NCC(=O)N(C[N+](=O)[O-])c1nc(Cl)no1)N[C](F)F + hydrogen atom, [H] | 101.6 |
| N-H | CSC([N]C(F)F)NCC(=O)N(C[N+](=O)[O-])c1nc(Cl)no1 + hydrogen atom, [H] | 99.7 |
| C-H | CSC(NCC(=O)N([CH][N+](=O)[O-])c1nc(Cl)no1)NC(F)F + hydrogen atom, [H] | 99.6 |
| N-H | CSC([N]CC(=O)N(C[N+](=O)[O-])c1nc(Cl)no1)NC(F)F + hydrogen atom, [H] | 99.4 |
| C-Cl | CSC(NCC(=O)N(C[N+](=O)[O-])c1n[c]no1)NC(F)F + chlorine atom, [Cl] | 99.1 |
| C-H | [CH2]SC(NCC(=O)N(C[N+](=O)[O-])c1nc(Cl)no1)NC(F)F + hydrogen atom, [H] | 93.1 |
| C-N | CSC([NH])NCC(=O)N(C[N+](=O)[O-])c1nc(Cl)no1 + F[CH]F | 92.9 |
| C-H | CS[C](NCC(=O)N(C[N+](=O)[O-])c1nc(Cl)no1)NC(F)F + hydrogen atom, [H] | 88.4 |
| C-N | CSC(NC[C]=O)NC(F)F + O=[N+]([O-])C[N]c1nc(Cl)no1 | 85.0 |
| C-N | CSC(NCC(=O)[N]c1nc(Cl)no1)NC(F)F + [CH2][N+](=O)[O-] | 82.4 |
| C-C | [CH2]NC(NC(F)F)SC + O=[C]N(C[N+](=O)[O-])c1nc(Cl)no1 | 82.1 |
| C-N | CS[CH]NCC(=O)N(C[N+](=O)[O-])c1nc(Cl)no1 + [NH]C(F)F | 81.1 |
| C-N | CS[CH]NC(F)F + [NH]CC(=O)N(C[N+](=O)[O-])c1nc(Cl)no1 | 78.7 |
| C-N | CSC([NH])NC(F)F + [CH2]C(=O)N(C[N+](=O)[O-])c1nc(Cl)no1 | 77.9 |
| C-H | CSC(N[CH]C(=O)N(C[N+](=O)[O-])c1nc(Cl)no1)NC(F)F + hydrogen atom, [H] | 76.9 |
| C-S | methyl radical, [CH3] + O=C(CNC([S])NC(F)F)N(C[N+](=O)[O-])c1nc(Cl)no1 | 74.7 |
| C-S | C[S] + O=C(CN[CH]NC(F)F)N(C[N+](=O)[O-])c1nc(Cl)no1 | 66.5 |

CC(C)(C)CC(=O)C(=O)CS(C)(=O)=O

| bond | radicals formed | enthalpy of homolysis (kcal/mol) |
| --- | --- | --- |
| C-H | [CH2]S(=O)(=O)CC(=O)C(=O)CC(C)(C)C + hydrogen atom, [H] | 105.1 |
| C-H | [CH2]C(C)(C)CC(=O)C(=O)CS(C)(=O)=O + hydrogen atom, [H] | 101.9 |
| C-H | CC(C)(C)CC(=O)C(=O)[CH]S(C)(=O)=O + hydrogen atom, [H] | 98.6 |
| C-H | CC(C)(C)[CH]C(=O)C(=O)CS(C)(=O)=O + hydrogen atom, [H] | 91.1 |
| C-C | [CH2]C(C)(C)C + CS(=O)(=O)CC(=O)[C]=O | 84.9 |
| C-C | methyl radical, [CH3] + C[C](C)CC(=O)C(=O)CS(C)(=O)=O | 84.8 |
| C-C | CC(C)(C)CC(=O)[C]=O + [CH2]S(C)(=O)=O | 84.6 |
| C-C | tert-butyl radical, C[C](C)C + [CH2]C(=O)C(=O)CS(C)(=O)=O | 80.5 |
| C-C | CC(C)(C)C[C]=O + CS(=O)(=O)C[C]=O | 75.6 |
| C-S | CC(C)(C)CC(=O)C(=O)C[S](=O)=O + methyl radical, [CH3] | 74.0 |
| C-S | [CH2]C(=O)C(=O)CC(C)(C)C + C[S](=O)=O | 63.4 |

COC1CN(C)CCO1

| bond | radicals formed | enthalpy of homolysis (kcal/mol) |
| --- | --- | --- |
| C-H | COC1CN(C)C[CH]O1 + hydrogen atom, [H] | 97.2 |
| C-H | [CH2]OC1CN(C)CCO1 + hydrogen atom, [H] | 97.0 |
| C-H | CO[C]1CN(C)CCO1 + hydrogen atom, [H] | 95.5 |
| C-H | COC1[CH]N(C)CCO1 + hydrogen atom, [H] | 94.0 |
| C-H | [CH2]N1CCOC(OC)C1 + hydrogen atom, [H] | 93.2 |
| C-H | COC1CN(C)[CH]CO1 + hydrogen atom, [H] | 93.2 |
| C-O | methoxy radical, C[O] + CN1C[CH]OCC1 | 90.3 |
| C-O | methyl radical, [CH3] + CN1CCOC([O])C1 | 81.8 |
| C-N | COC1C[N]CCO1 + methyl radical, [CH3] | 80.3 |

O=CCNc1cccc(C=O)c1

| bond | radicals formed | enthalpy of homolysis (kcal/mol) |
| --- | --- | --- |
| C-H | O=CCNc1cc[c]c(C=O)c1 + hydrogen atom, [H] | 113.7 |
| C-H | O=CCNc1[c]c(C=O)ccc1 + hydrogen atom, [H] | 113.6 |
| C-H | O=CCNc1c[c]cc(C=O)c1 + hydrogen atom, [H] | 112.7 |
| C-H | O=CCNc1[c]ccc(C=O)c1 + hydrogen atom, [H] | 112.7 |
| C-N | [NH]CC=O + O=Cc1c[c]ccc1 | 101.7 |
| C-C | O=CCNc1c[c]ccc1 + formyl radical, [CH]=O | 99.0 |
| N-H | O=CC[N]c1cccc(C=O)c1 + hydrogen atom, [H] | 90.7 |
| C-H | O=[C]c1cccc(NCC=O)c1 + hydrogen atom, [H] | 90.4 |
| C-H | O=[C]CNc1cccc(C=O)c1 + hydrogen atom, [H] | 90.1 |
| C-C | formyl radical, [CH]=O + [CH2]Nc1cccc(C=O)c1 | 74.9 |
| C-H | O=C[CH]Nc1cccc(C=O)c1 + hydrogen atom, [H] | 74.5 |
| C-N | [CH2]C=O + [NH]c1cccc(C=O)c1 | 67.6 |

N#CCc1nccc(-c2ccncc2)n1

| bond | radicals formed | enthalpy of homolysis (kcal/mol) |
| --- | --- | --- |
| C-H | N#CCc1nc[c]c(-c2ccncc2)n1 + hydrogen atom, [H] | 113.7 |
| C-C | N#CCc1n[c]ccn1 + [c]1ccncc1 | 113.7 |
| C-H | N#CCc1nccc(-c2[c]cncc2)n1 + hydrogen atom, [H] | 112.5 |
| C-C | [C]#N + [CH2]c1nccc(-c2ccncc2)n1 | 108.8 |
| C-H | N#CCc1n[c]cc(-c2ccncc2)n1 + hydrogen atom, [H] | 107.9 |
| C-H | N#CCc1nccc(-c2c[c]ncc2)n1 + hydrogen atom, [H] | 107.7 |
| C-C | [CH2]C#N + [c]1nccc(-c2ccncc2)n1 | 93.0 |
| C-H | N#C[CH]c1nccc(-c2ccncc2)n1 + hydrogen atom, [H] | 85.7 |

CNS(=O)(=O)CC(=O)OC

| bond | radicals formed | enthalpy of homolysis (kcal/mol) |
| --- | --- | --- |
| N-H | C[N]S(=O)(=O)CC(=O)OC + hydrogen atom, [H] | 103.6 |
| C-O | CNS(=O)(=O)C[C]=O + methoxy radical, C[O] | 102.2 |
| C-H | [CH2]OC(=O)CS(=O)(=O)NC + hydrogen atom, [H] | 100.3 |
| C-H | CNS(=O)(=O)[CH]C(=O)OC + hydrogen atom, [H] | 98.8 |
| C-H | [CH2]NS(=O)(=O)CC(=O)OC + hydrogen atom, [H] | 95.9 |
| C-C | [CH2]S(=O)(=O)NC + CO[C]=O | 94.7 |
| C-O | CNS(=O)(=O)CC([O])=O + methyl radical, [CH3] | 90.9 |
| C-N | methyl radical, [CH3] + COC(=O)CS([NH])(=O)=O | 90.8 |
| N-S | C[NH] + COC(=O)C[S](=O)=O | 77.6 |
| C-S | CN[S](=O)=O + [CH2]C(=O)OC | 68.8 |

C1CC2CC(COC3CCSCOC3)CC2CCN1

| bond | radicals formed | enthalpy of homolysis (kcal/mol) |
| --- | --- | --- |
| C-H | [CH]1CSCOCC1OCC1CC2CCNCCC2C1 + hydrogen atom, [H] | 99.6 |
| C-H | [CH]1C(COC2CCSCOC2)CC2CCNCCC12 + hydrogen atom, [H] | 97.8 |
| C-H | [CH]1CNCCC2CC(COC3CCSCOC3)CC12 + hydrogen atom, [H] | 97.1 |
| C-H | C1CC2C[C](COC3CCSCOC3)CC2CCN1 + hydrogen atom, [H] | 96.9 |
| C-H | [CH](OC1CCSCOC1)C1CC2CCNCCC2C1 + hydrogen atom, [H] | 95.7 |
| N-H | C1CC2CC(COC3CCSCOC3)CC2CC[N]1 + hydrogen atom, [H] | 94.5 |
| C-H | C1C[C]2CC(COC3CCSCOC3)CC2CCN1 + hydrogen atom, [H] | 94.0 |
| C-H | [CH]1CC(OCC2CC3CCNCCC3C2)COCS1 + hydrogen atom, [H] | 93.4 |
| C-H | [CH]1OCSCCC1OCC1CC2CCNCCC2C1 + hydrogen atom, [H] | 92.9 |
| C-H | [CH]1CC2CC(COC3CCSCOC3)CC2CCN1 + hydrogen atom, [H] | 92.5 |
| C-H | C1CC2CC(CO[C]3CCSCOC3)CC2CCN1 + hydrogen atom, [H] | 91.2 |
| C-H | [CH]1OCC(OCC2CC3CCNCCC3C2)CCS1 + hydrogen atom, [H] | 90.4 |
| C-O | [CH2]C1CC2CCNCCC2C1 + [O]C1CCSCOC1 | 87.0 |
| C-O | [O]CC1CC2CCNCCC2C1 + [CH]1CCSCOC1 | 85.5 |
| C-C | [CH]1CC2CCNCCC2C1 + [CH2]OC1CCSCOC1 | 85.0 |

CNC(=O)Nc1ccc(C)cc1

| bond | radicals formed | enthalpy of homolysis (kcal/mol) |
| --- | --- | --- |
| C-H | CNC(=O)Nc1c[c]c(C)cc1 + hydrogen atom, [H] | 112.4 |
| C-H | CNC(=O)Nc1[c]cc(C)cc1 + hydrogen atom, [H] | 111.3 |
| C-N | CNC([NH])=O + Cc1cc[c]cc1 | 104.5 |
| C-C | CNC(=O)Nc1cc[c]cc1 + methyl radical, [CH3] | 103.8 |
| N-H | C[N]C(=O)Nc1ccc(C)cc1 + hydrogen atom, [H] | 99.5 |
| C-H | [CH2]NC(=O)Nc1ccc(C)cc1 + hydrogen atom, [H] | 94.0 |
| C-N | C[NH] + Cc1ccc(N[C]=O)cc1 | 93.2 |
| N-H | CNC(=O)[N]c1ccc(C)cc1 + hydrogen atom, [H] | 90.2 |
| C-H | [CH2]c1ccc(NC(=O)NC)cc1 + hydrogen atom, [H] | 89.0 |
| C-N | methyl radical, [CH3] + Cc1ccc(NC([NH])=O)cc1 | 87.8 |
| C-N | CN[C]=O + Cc1ccc([NH])cc1 | 79.7 |